Calculated positions (Å) and forces (eV/Å, ±0.009), one bond to hydrogen stretched or pressed. Atoms in the order of the SMILES, hydrogens last

molecule	bond	relaxed length (Å)	length (Å)	force on H, away from its neighbour (eV/Å)	energy above the relaxed shape (eV)
O=C1[C@H](S)CC[C@@H]1c1ccc(F)cc1	C9–H22	1.083	0.997	3.854	0.153
C=C[C@@H](C#CC)C[C@@H](C=C)C(=C)C	C2–H16	1.085	0.998	3.836	0.153
O=C(CCl)NCC1CC1	C9–H19	1.080	1.188	-2.789	0.166
CCC/N=C\C1CC1	C7–H19	1.079	0.951	6.653	0.376
NCC(=O)C(=O)C1CCC1	C9–H19	1.086	1.303	-3.943	0.526
CC(=O)O[C@@H]1C[C@H]1/C=C\c1ccccc1	C5–H19	1.079	0.949	6.747	0.386

O=C1[C@H](S)CC[C@@H]1c1ccc(F)cc1

25
positions, forces
O -1.575 1.969 -0.057 0.017 -0.018 -0.021
C -0.747 1.445 -0.758 -0.015 0.015 0.031
C -0.800 1.387 -2.280 -0.008 0.001 0.011
S -1.984 0.070 -2.711 0.007 0.000 -0.007
C 0.603 0.947 -2.688 0.004 -0.011 -0.038
C 1.069 0.052 -1.533 -0.013 -0.023 0.013
C 0.527 0.743 -0.275 0.001 0.007 -0.019
C 0.325 -0.135 0.926 0.036 0.004 0.063
C -0.616 -1.165 0.890 2.045 0.486 3.049
C -0.802 -2.001 1.982 0.056 0.029 0.057
C -0.032 -1.791 3.113 -0.023 -0.005 -0.026
F -0.207 -2.596 4.174 0.008 -0.002 0.012
C 0.906 -0.780 3.188 -0.005 -0.018 0.034
C 1.076 0.048 2.083 0.004 0.015 -0.009
H -1.129 2.329 -2.709 -0.001 -0.001 -0.002
H -2.997 0.557 -1.985 -0.005 0.004 0.006
H 0.625 0.442 -3.653 0.002 0.011 0.019
H 1.240 1.830 -2.760 0.001 0.007 0.005
H 2.150 -0.067 -1.504 0.003 -0.001 -0.002
H 0.625 -0.939 -1.622 0.006 0.011 -0.001
H 1.204 1.562 -0.006 0.001 -0.005 0.002
H -1.168 -1.300 0.071 -2.139 -0.530 -3.162
H -1.531 -2.799 1.969 0.012 0.016 -0.004
H 1.482 -0.649 4.092 -0.005 0.004 -0.017
H 1.802 0.848 2.128 0.012 0.007 0.006

C=C[C@@H](C#CC)C[C@@H](C=C)C(=C)C

31
positions, forces
C -1.813 -2.205 -2.308 0.028 0.079 -0.027
C -1.617 -1.933 -1.020 0.924 2.435 -2.575
C -0.999 -0.657 -0.519 0.027 0.064 -0.100
C -1.900 0.021 0.420 -0.020 0.013 0.020
C -2.631 0.558 1.216 0.004 -0.001 0.002
C -3.521 1.216 2.170 -0.019 -0.021 -0.030
C 0.359 -0.945 0.142 0.005 0.008 -0.028
C 1.082 0.324 0.589 -0.011 0.026 0.010
C 2.380 0.047 1.302 0.016 -0.003 0.010
C 2.946 -1.144 1.490 0.005 0.020 0.008
C 1.330 1.272 -0.568 -0.026 -0.011 0.028
C 0.829 2.509 -0.559 0.008 0.011 -0.006
C 2.154 0.756 -1.711 0.007 -0.001 0.013
H -1.556 -1.488 -3.076 0.004 -0.003 -0.029
H -2.242 -3.144 -2.625 -0.008 -0.013 0.002
H -1.870 -2.600 -0.322 -0.975 -2.561 2.685
H -0.835 0.005 -1.375 0.002 -0.003 0.034
H -4.488 0.717 2.202 0.014 0.010 -0.001
H -3.685 2.255 1.890 0.001 -0.001 0.000
H -3.096 1.196 3.171 0.007 0.004 0.020
H 0.971 -1.502 -0.569 0.003 -0.004 -0.004
H 0.199 -1.592 1.007 -0.001 -0.011 0.019
H 0.429 0.848 1.294 0.014 -0.010 -0.015
H 2.885 0.932 1.679 -0.008 -0.014 -0.005
H 3.885 -1.232 2.017 -0.001 0.002 0.001
H 2.496 -2.060 1.133 -0.006 -0.010 -0.008
H 0.219 2.861 0.262 0.004 -0.010 -0.002
H 1.013 3.194 -1.376 0.001 0.002 0.002
H 1.636 -0.048 -2.236 -0.008 -0.015 -0.007
H 3.099 0.345 -1.354 0.003 -0.002 -0.002
H 2.364 1.547 -2.427 0.004 0.018 -0.016

O=C(CCl)NCC1CC1

19
positions, forces
O 1.938 -0.701 0.428 0.024 -0.013 0.003
C 1.668 0.070 -0.478 -0.029 0.008 -0.019
C 2.764 1.018 -0.936 -0.013 -0.009 -0.005
Cl 2.309 2.187 -2.205 0.002 -0.003 0.000
N 0.484 0.124 -1.111 0.027 0.014 0.011
C -0.632 -0.715 -0.711 -0.027 -0.009 -0.036
C -1.560 -0.037 0.257 0.070 -0.036 0.008
C -2.294 -0.884 1.256 0.023 -0.039 0.025
C -1.174 0.012 1.706 2.258 -1.118 0.653
H 3.586 0.423 -1.318 0.007 -0.003 -0.003
H 3.101 1.582 -0.074 0.004 0.013 0.010
H 0.357 0.832 -1.813 0.002 -0.002 0.003
H -1.166 -1.020 -1.612 0.006 0.005 0.012
H -0.208 -1.605 -0.249 0.000 -0.003 0.009
H -2.093 0.821 -0.133 0.003 0.018 -0.004
H -3.304 -0.605 1.512 -0.008 0.001 0.012
H -2.107 -1.948 1.239 -0.005 -0.001 -0.012
H -1.433 0.896 2.268 0.071 -0.033 0.030
H -0.141 -0.496 2.000 -2.415 1.210 -0.696

CCC/N=C\C1CC1

21
positions, forces
C -0.591 -2.231 1.921 0.001 -0.008 0.018
C -1.237 -2.315 0.548 0.021 -0.023 -0.030
C -0.755 -1.207 -0.375 0.008 -0.001 0.009
N -1.185 0.085 0.141 -0.019 0.001 0.008
C -0.495 1.125 -0.099 0.016 0.002 -0.026
C 0.753 1.271 -0.874 -0.045 0.070 0.009
C 1.766 2.273 -0.363 -6.237 1.535 0.759
C 0.967 2.592 -1.581 -0.074 -0.013 0.031
H -0.816 -1.274 2.388 -0.001 0.003 0.004
H 0.494 -2.321 1.845 0.010 0.000 -0.002
H -0.946 -3.023 2.579 -0.003 0.006 -0.004
H -2.321 -2.240 0.642 -0.019 0.002 -0.003
H -1.014 -3.280 0.086 -0.006 0.016 0.008
H 0.333 -1.277 -0.482 -0.013 -0.002 0.000
H -1.195 -1.335 -1.368 0.004 -0.004 0.002
H -0.873 2.062 0.317 0.001 0.002 0.009
H 1.146 0.398 -1.367 0.014 -0.017 -0.006
H 1.521 2.792 0.552 -0.091 0.007 -0.011
H 2.684 2.050 -0.468 6.420 -1.570 -0.766
H 1.457 2.559 -2.541 0.023 0.004 -0.003
H 0.182 3.327 -1.491 -0.009 -0.011 -0.007

NCC(=O)C(=O)C1CCC1

21
positions, forces
N -1.054 3.698 -1.078 0.017 -0.008 -0.004
C -0.633 2.791 -0.033 -0.027 -0.002 -0.011
C -0.665 1.323 -0.402 -0.013 -0.025 -0.043
O -1.039 0.912 -1.478 0.012 0.017 0.039
C -0.194 0.331 0.673 0.011 0.037 0.020
O 0.180 0.761 1.743 0.003 -0.015 0.001
C -0.188 -1.112 0.292 0.040 -0.101 -0.029
C 0.326 -2.137 1.317 0.123 -0.049 0.057
C 1.079 -2.846 0.168 3.177 -1.016 0.710
C 0.959 -1.552 -0.667 0.133 -0.026 0.019
H -1.983 3.450 -1.391 -0.012 -0.002 0.000
H -0.459 3.584 -1.888 -0.001 0.004 0.003
H -1.257 2.921 0.854 0.010 0.003 0.003
H 0.378 3.034 0.296 0.010 0.002 0.003
H -1.150 -1.382 -0.141 -0.012 0.000 -0.007
H 1.007 -1.658 2.019 -0.022 0.008 -0.006
H -0.416 -2.707 1.869 0.018 -0.013 -0.004
H 0.482 -3.647 -0.263 0.186 -0.086 0.031
H 2.279 -3.290 0.416 -3.649 1.281 -0.774
H 0.712 -1.631 -1.721 0.012 -0.021 -0.011
H 1.835 -0.916 -0.545 -0.016 0.012 0.001

CC(=O)O[C@@H]1C[C@H]1/C=C\c1ccccc1

29
positions, forces
C 1.535 2.205 3.015 -0.018 0.006 -0.017
C 1.437 1.999 1.534 -0.012 0.020 0.002
O 2.171 1.312 0.874 0.000 -0.005 -0.020
O 0.388 2.675 1.018 -0.031 -0.006 0.118
C 0.191 2.496 -0.370 -5.173 -1.718 3.624
C -1.190 2.761 -0.838 -0.050 -0.052 0.043
C -0.657 1.339 -0.811 -0.077 -0.008 0.028
C -0.366 0.661 -2.087 0.015 0.019 0.025
C -0.255 -0.661 -2.276 -0.007 -0.020 0.031
C -0.319 -1.696 -1.230 -0.012 -0.008 -0.045
C -1.040 -2.872 -1.462 -0.002 0.018 -0.024
C -1.117 -3.862 -0.491 -0.006 -0.020 0.028
C -0.460 -3.699 0.725 0.000 0.015 -0.009
C 0.281 -2.545 0.956 -0.006 -0.022 -0.011
C 0.356 -1.552 -0.014 0.003 0.020 0.029
H 2.540 1.971 3.345 0.015 -0.009 0.006
H 1.264 3.222 3.281 0.005 0.009 0.005
H 0.833 1.530 3.505 -0.007 -0.004 0.004
H 0.939 2.742 -0.900 5.321 1.747 -3.762
H -1.315 3.232 -1.801 0.009 0.006 -0.011
H -1.915 3.027 -0.085 0.009 -0.007 -0.009
H -1.023 0.719 -0.004 -0.001 0.012 -0.012
H -0.277 1.305 -2.954 -0.001 0.008 -0.021
H -0.128 -1.016 -3.291 0.003 -0.008 -0.014
H -1.550 -3.002 -2.408 0.009 0.001 0.016
H -1.689 -4.760 -0.682 0.011 0.011 -0.003
H -0.516 -4.471 1.480 -0.001 0.001 -0.004
H 0.815 -2.423 1.888 0.008 0.002 0.006
H 0.965 -0.673 0.156 0.000 -0.008 -0.004